Computed geometry of O=S(=O)(N[C@@H]1CC[C@@H]2CCCC[C@@H]2NC1)c1cccs1, C14H22N2O2S2 (gas phase, Å, at the energy minimum)

Rotational constants (GHz): 0.533, 0.177, 0.161

42
O=S(=O)(N[C@@H]1CC[C@@H]2CCCC[C@@H]2NC1)c1cccs1 C14H22N2O2S2
O -0.719 -3.865 -1.778
S -0.565 -3.363 -0.452
O 0.134 -4.073 0.566
N 0.155 -1.916 -0.566
C -0.383 -0.882 -1.459
C 0.755 -0.277 -2.279
C 1.914 0.276 -1.451
C 1.765 1.696 -0.904
C 2.935 1.991 0.053
C 2.581 1.605 1.483
C 1.452 2.504 2.009
C 0.580 3.034 0.864
C 0.395 1.999 -0.240
N -0.271 0.812 0.313
C -1.152 0.143 -0.638
C -2.187 -3.082 0.146
C -2.558 -2.930 1.456
C -3.931 -2.602 1.582
C -4.557 -2.511 0.368
S -3.496 -2.836 -0.931
H 0.428 -1.551 0.340
H -1.074 -1.374 -2.147
H 0.345 0.502 -2.929
H 1.133 -1.067 -2.928
H 2.125 -0.412 -0.629
H 2.812 0.271 -2.072
H 1.842 2.383 -1.753
H 3.192 3.052 0.023
H 3.819 1.449 -0.286
H 3.455 1.675 2.130
H 2.256 0.563 1.499
H 0.842 1.950 2.724
H 1.869 3.353 2.553
H -0.394 3.357 1.239
H 1.047 3.915 0.420
H -0.256 2.434 -1.010
H -0.819 1.100 1.112
H -1.635 0.857 -1.319
H -1.938 -0.371 -0.083
H -1.869 -3.062 2.277
H -4.435 -2.452 2.524
H -5.594 -2.294 0.174